Bond strengths (calculated, gas phase, 298.15 K, ±2 kJ/mol)

C=CCC(=O)c1cccc(S(C)(=O)=O)c1:

bond: radicals formed, bond dissociation enthalpy (kJ/mol)
- C-C: [CH2]C=C + CS(=O)(=O)c1cccc([C]=O)c1, 294
- C-S: C=CCC(=O)c1cccc([S](=O)=O)c1 + [CH3], 302
- C-H: C=C[CH]C(=O)c1cccc(S(C)(=O)=O)c1 + [H], 337
- C-S: C=CCC(=O)c1c[c]ccc1 + C[S](=O)=O, 346
- C-C: [CH]=C + [CH2]C(=O)c1cccc(S(C)(=O)=O)c1, 395
- C-C: C=CC[C]=O + CS(=O)(=O)c1c[c]ccc1, 410
- C-H: [CH2]S(=O)(=O)c1cccc(C(=O)CC=C)c1 + [H], 437
- C-H: C=[C]CC(=O)c1cccc(S(C)(=O)=O)c1 + [H], 452
- C-H: [CH]=CCC(=O)c1cccc(S(C)(=O)=O)c1 + [H], 467
- C-H: C=CCC(=O)c1[c]c(S(C)(=O)=O)ccc1 + [H], 472
- C-H: C=CCC(=O)c1[c]ccc(S(C)(=O)=O)c1 + [H], 473
- C-H: C=CCC(=O)c1c[c]cc(S(C)(=O)=O)c1 + [H], 474
- C-H: C=CCC(=O)c1cc[c]c(S(C)(=O)=O)c1 + [H], 479

CC(O)=CC(F)F:

- O-H: CC([O])=CC(F)F + [H], 362
- C-H: [CH2]C(O)=CC(F)F + [H], 381
- C-H: CC(O)=C[C](F)F + [H], 388
- C-C: [CH3] + O[C]=CC(F)F, 434
- C-F: CC(O)=C[CH]F + [F], 440
- C-C: [CH]=C(C)O + F[CH]F, 451
- C-O: C[C]=CC(F)F + [OH], 461
- C-H: CC(O)=[C]C(F)F + [H], 480

CC(C)C12CCNC1OCC2:

- C-C: [CH3] + C[CH]C12CCNC1OCC2, 368
- C-C: C[CH]C + C1C[C]2CCOC2N1, 372
- C-H: CC(C)C12C[CH]NC1OCC2 + [H], 382
- C-H: CC(C)C12C[CH]OC1NCC2 + [H], 394
- C-H: CC(C)C12CCN[C]1OCC2 + [H], 405
- C-H: C[C](C)C12CCNC1OCC2 + [H], 406
- C-H: CC(C)C12[CH]CNC1OCC2 + [H], 408
- N-H: CC(C)C12CC[N]C1OCC2 + [H], 411
- C-H: CC(C)C12[CH]COC1NCC2 + [H], 412
- C-H: [CH2]C(C)C12CCNC1OCC2 + [H], 421

CCC1CCCC(OC(C)=O)N1:

- C-C: [CH2]C + CC(=O)OC1CCC[CH]N1, 341
- C-O: CCC1CCC[CH]N1 + CC([O])=O, 367
- C-C: [CH3] + [CH2]C1CCCC(OC(C)=O)N1, 375
- C-C: CCC1CCCC(O[C]=O)N1 + [CH3], 386
- C-H: CC[C]1CCCC(OC(C)=O)N1 + [H], 386
- C-H: CCC1CCC[C](OC(C)=O)N1 + [H], 394
- N-H: CCC1CCCC(OC(C)=O)[N]1 + [H], 403
- C-H: C[CH]C1CCCC(OC(C)=O)N1 + [H], 413
- C-H: CCC1[CH]CCC(OC(C)=O)N1 + [H], 414
- C-H: CCC1C[CH]CC(OC(C)=O)N1 + [H], 415
- C-H: [CH2]C(=O)OC1CCCC(CC)N1 + [H], 417
- C-O: CCC1CCCC([O])N1 + C[C]=O, 419
- C-H: CCC1CC[CH]C(OC(C)=O)N1 + [H], 421
- C-H: [CH2]CC1CCCC(OC(C)=O)N1 + [H], 423